Bond dissociation enthalpy by substituent, calculated (gas phase, 298.15 K, ±2 kJ/mol)

substituent	molecule	product	bond dissociation enthalpy (kJ/mol)
4-chlorophenyl	CC#Cc1cccc(Cc2ccc(Cl)cc2)c1	CC#Cc1cccc([CH]c2ccc(Cl)cc2)c1 + [H]	347
propynyl	CC#CCc1cccc(C#CC)c1	CC#C[CH]c1cccc(C#CC)c1 + [H]	328
H	CC#Cc1cccc(C)c1	[CH2]c1cccc(C#CC)c1 + [H]	376
chloro	CC#Cc1cccc(CCl)c1	CC#Cc1cccc([CH]Cl)c1 + [H]	362
carbamoyl	CC#Cc1cccc(CC(N)=O)c1	CC#Cc1cccc([CH]C(N)=O)c1 + [H]	361

substituent	molecule	product	bond dissociation enthalpy (kJ/mol)
carbamoyl	NC(=O)CNC(=O)NCCl	[NH]CC(N)=O + O=[C]NCCl	400
methylthio	CSCNC(=O)NCCl	CSC[NH] + O=[C]NCCl	403
trifluoromethyl	O=C(NCCl)NCC(F)(F)F	O=[C]NCCl + [NH]CC(F)(F)F	405
methoxy	COCNC(=O)NCCl	COC[NH] + O=[C]NCCl	407
acetyl	CC(=O)CNC(=O)NCCl	CC(=O)C[NH] + O=[C]NCCl	408

substituent	molecule	product	bond dissociation enthalpy (kJ/mol)
methoxy	COC(CO)CCC#N	[CH2]C(CCC#N)OC + [OH]	393
H	N#CCCCCO	[CH2]CCCC#N + [OH]	395
4-aminophenyl	N#CCCC(CO)c1ccc(N)cc1	[CH2]C(CCC#N)c1ccc(N)cc1 + [OH]	397
isopropenyl	C=C(C)C(CO)CCC#N	[CH2]C(CCC#N)C(=C)C + [OH]	396
methyl	CC(CO)CCC#N	[CH2]C(C)CCC#N + [OH]	397